Relaxed molecules, calculated positions (Å). Atoms in the order of the SMILES, hydrogens last

# O/N=C/C(F)(F)F

Angles: O1–N2–C3 111°, N2–C3–C4 118°, C3–C4–F5 113°, C3–C4–F6 110°, C3–C4–F7 110°, F5–C4–F6 108°, F5–C4–F7 108°, F6–C4–F7 107°

9
O/N=C/C(F)(F)F
O -1.125 -0.382 -1.954
N -0.066 0.008 -1.152
C -0.352 -0.141 0.075
C 0.676 0.232 1.099
F 1.803 0.676 0.568
F 0.194 1.180 1.909
F 0.964 -0.827 1.864
H -0.792 -0.221 -2.840
H -1.302 -0.523 0.430

# C=CCC(=O)CCC(=O)NC(C)=O

Angles: C1–C2–C3 124°, C2–C3–C4 110°, C3–C4–O5 122°, C3–C4–C6 117°, O5–C4–C6 122°, C4–C6–C7 112°, C6–C7–C8 111°, C7–C8–O9 123°, C7–C8–N10 113°, O9–C8–N10 124°, C8–N10–C11 130°, N10–C11–C12 118°, N10–C11–O13 118°, C12–C11–O13 124°

26
C=CCC(=O)CCC(=O)NC(C)=O
C 3.914 -0.027 -0.030
C 2.906 -0.897 -0.018
C 2.257 -1.451 -1.253
C 0.788 -1.079 -1.281
O -0.078 -1.874 -0.990
C 0.457 0.345 -1.668
C -0.996 0.672 -1.395
C -1.282 0.636 0.094
O -0.412 0.744 0.928
N -2.624 0.509 0.392
C -3.266 0.458 1.635
C -2.430 0.550 2.873
O -4.471 0.336 1.645
H 4.341 0.345 0.889
H 4.340 0.328 -0.959
H 2.496 -1.233 0.927
H 2.755 -1.052 -2.139
H 2.315 -2.539 -1.264
H 1.120 1.014 -1.118
H 0.689 0.466 -2.729
H -1.240 1.674 -1.754
H -1.649 -0.034 -1.907
H -3.265 0.400 -0.379
H -1.858 1.474 2.880
H -3.099 0.499 3.725
H -1.708 -0.261 2.898